Electron affinities of radicals (calculated, isolated molecules, 298.15 K, ±2 kJ/mol)

| radical | anion | electron affinity (kJ/mol) |
| --- | --- | --- |
| C=CCOC(=O)[C](N)SC | C=CCOC(=O)[C-](N)SC | 137.5 |
| [CH2]C(=O)NC1CCCCC1Cl | [CH2-]C(=O)NC1CCCCC1Cl | 166.3 |
| C#C[C](O)C(=O)OCC(C)=O | C#C[C-](O)C(=O)OCC(C)=O | 179.6 |
| O=C([CH]c1ccco1)Cc1ccncc1 | O=C([CH-]c1ccco1)Cc1ccncc1 | 201.0 |
| CSc1cccc([NH])n1 | CSc1cccc([NH-])n1 | 205.3 |
| [CH2]C(=O)Oc1ccc(C)o1 | [CH2-]C(=O)Oc1ccc(C)o1 | 212.3 |
| C#CC(O)C(=O)O[CH]C(C)=O | C#CC(O)C(=O)O[CH-]C(C)=O | 221.6 |
| C#CC(O)C(=O)OCC([CH2])=O | C#CC(O)C(=O)OCC([CH2-])=O | 234.4 |
| O=C([CH]F)N=Cc1ccc(C(F)(F)F)cc1 | O=C([CH-]F)N=Cc1ccc(C(F)(F)F)cc1 | 245.5 |
| O=C([CH]c1ccncc1)Cc1ccco1 | O=C([CH-]c1ccncc1)Cc1ccco1 | 258.1 |
| CC(=O)[N]C1CCCCC1Cl | CC(=O)[N-]C1CCCCC1Cl | 288.9 |
| C#CC([O])C(=O)OCC(C)=O | C#CC([O-])C(=O)OCC(C)=O | 301.6 |
| [C]#CC(O)C(=O)OCC(C)=O | [C-]#CC(O)C(=O)OCC(C)=O | 363.6 |